Geometry, computed (isolated molecules, Å, at the energy minimum):

**O=C(O)N1CN[C@@H]2CC[C@@H]2[C@H]1OC(F)(F)F, C8H11F3N2O3**

27
O=C(O)N1CN[C@@H]2CC[C@@H]2[C@H]1OC(F)(F)F
O 0.5619 2.0967 -2.8041
C 0.7510 1.7971 -1.6492
O 1.4177 2.5937 -0.7847
N 0.2996 0.6562 -1.0514
C -0.3509 -0.3711 -1.8774
N -1.5653 -0.8524 -1.2794
C -1.3407 -1.4050 0.0522
C -2.4830 -1.0122 1.0061
C -1.6426 0.2080 1.4540
C -0.3960 -0.5394 0.9334
C 0.7015 0.2498 0.2530
O 1.8697 -0.6207 0.0969
C 2.8656 -0.4131 0.9616
F 2.4628 -0.4971 2.2405
F 3.7952 -1.3300 0.7611
F 3.4284 0.7914 0.8267
H 1.6863 3.3584 -1.3052
H -0.5452 0.0772 -2.8447
H 0.3375 -1.2087 -2.0004
H -2.2396 -0.0992 -1.2383
H -1.0857 -2.4601 -0.0330
H -2.5960 -1.7341 1.8117
H -3.4534 -0.8337 0.5460
H -1.8584 1.0934 0.8571
H -1.6545 0.4775 2.5066
H 0.0432 -1.1419 1.7255
H 0.9909 1.1194 0.8355

Rotational constants (GHz): 0.661, 0.467, 0.335

**O=C(O)N1CN[C@@H]2CC[C@H]2[C@@H]1OC(F)(F)F, C8H11F3N2O3**

27
O=C(O)N1CN[C@@H]2CC[C@H]2[C@@H]1OC(F)(F)F
O 2.9795 0.5729 0.8550
C 2.5296 0.3998 -0.2524
O 3.3059 0.1229 -1.3260
N 1.2068 0.4548 -0.5754
C 0.6609 0.0934 -1.8948
N -0.0061 -1.2098 -1.9162
C -0.5792 -1.4398 -0.6023
C -1.9898 -1.9662 -0.2685
C -1.9671 -0.9632 0.9246
C -0.9676 -0.1417 0.0868
C 0.2682 0.6134 0.5075
O 0.0234 2.0331 0.6690
C -0.3547 2.4097 1.8955
F 0.5737 2.1684 2.8228
F -0.6005 3.7074 1.8780
F -1.4687 1.7783 2.3035
H 4.2070 0.1311 -0.9857
H -0.0584 0.8645 -2.1592
H 1.4652 0.1134 -2.6179
H 0.6659 -1.9291 -2.1442
H 0.1249 -1.9623 0.0581
H -2.7072 -1.6516 -1.0243
H -2.1074 -3.0248 -0.0542
H -1.4935 -1.4011 1.8021
H -2.8954 -0.4800 1.2105
H -1.5382 0.4706 -0.6143
H 0.7228 0.2356 1.4218

Rotational constants (GHz): 0.665, 0.471, 0.318

**O=C(O)N1CO[C@@H](O)C[C@@H](CSc2ncnc3ccccc23)C1, C15H17N3O4S**

40
O=C(O)N1CO[C@@H](O)C[C@@H](CSc2ncnc3ccccc23)C1
O 5.1016 -0.8387 1.0533
C 4.8592 -0.3806 -0.0406
O 5.8110 0.1884 -0.8144
N 3.6407 -0.4041 -0.6547
C 3.3664 0.4663 -1.7685
O 3.1283 1.7945 -1.3436
C 1.7795 2.1345 -1.1090
O 1.1004 2.3594 -2.3189
C 0.9517 1.1031 -0.3563
C 1.6967 0.3275 0.7309
C 0.7412 -0.1915 1.8046
S -0.5176 -1.3453 1.1958
C -1.9453 -0.3279 1.0850
N -1.8963 0.9298 1.4496
C -3.0471 1.6479 1.3451
N -4.2094 1.2373 0.9183
C -4.2734 -0.0738 0.5352
C -5.5031 -0.5830 0.0632
C -5.5977 -1.8949 -0.3269
C -4.4747 -2.7470 -0.2621
C -3.2691 -2.2733 0.1923
C -3.1506 -0.9257 0.5984
C 2.5066 -0.8336 0.1469
H 6.6184 0.1266 -0.2936
H 2.5045 0.0753 -2.3089
H 4.2285 0.4952 -2.4223
H 1.8546 3.0592 -0.5340
H 1.5510 3.0743 -2.7754
H 0.1077 1.6355 0.0816
H 0.5273 0.4065 -1.0828
H 2.3945 0.9951 1.2471
H 0.2009 0.6254 2.2782
H 1.2929 -0.7436 2.5647
H -2.9703 2.6817 1.6555
H -6.3472 0.0898 0.0232
H -6.5396 -2.2832 -0.6877
H -4.5667 -3.7777 -0.5724
H -2.4100 -2.9275 0.2414
H 1.8547 -1.4437 -0.4826
H 2.8997 -1.4584 0.9447

Rotational constants (GHz): 0.536, 0.114, 0.106